Bond lengths and angles (calculated, isolated molecules, atoms numbered as in the SMILES, hydrogens last):

**C=CNC(=S)NCC(C)=O**

bond	length (Å)
C1=C2	1.333
C2-N3	1.391
N3-C4	1.366
C4=S5	1.663
C4-N6	1.348
N6-C7	1.432
C7-C8	1.513
C8-C9	1.501
C8=O10	1.213

angle	value (degrees)
C1-C2-N3	123.3
C2-N3-C4	125.1
N3-C4-S5	124.2
N3-C4-N6	113.4
S5-C4-N6	122.4
C4-N6-C7	123.4
N6-C7-C8	109.0
C7-C8-C9	116.2
C7-C8-O10	121.0
C9-C8-O10	122.8

**C=CNC(=S)NN(C)C**

bond	length (Å)
C1=C2	1.333
C2-N3	1.391
N3-C4	1.350
C4=S5	1.659
C4-N6	1.370
N6-N7	1.404
N7-C8	1.459
N7-C9	1.456

angle	value (degrees)
C1-C2-N3	122.9
C2-N3-C4	125.0
N3-C4-S5	126.2
N3-C4-N6	113.4
S5-C4-N6	120.3
C4-N6-N7	120.0
N6-N7-C8	110.2
N6-N7-C9	109.3
C8-N7-C9	111.9

**C=CNC(=S)NS**

bond	length (Å)
C1=C2	1.333
C2-N3	1.394
N3-C4	1.348
C4=S5	1.655
C4-N6	1.378
N6-S7	1.682

angle	value (degrees)
C1-C2-N3	122.8
C2-N3-C4	124.6
N3-C4-S5	126.0
N3-C4-N6	114.8
S5-C4-N6	119.1
C4-N6-S7	126.9

**C=CNC(=S)Nc1ccc(F)cc1**

bond	length (Å)
C1=C2	1.333
C2-N3	1.393
N3-C4	1.357
C4=S5	1.660
C4-N6	1.364
N6-C7	1.416
C7:C8	1.396
C8:C9	1.389
C9:C10	1.384
C10-F11	1.340
C10:C12	1.383
C12:C13	1.389
C13:C7	1.394

angle	value (degrees)
C1-C2-N3	122.8
C2-N3-C4	124.8
N3-C4-S5	124.8
N3-C4-N6	114.7
S5-C4-N6	120.5
C4-N6-C7	127.3
N6-C7-C8	120.8
N6-C7-C13	119.5
C8-C7-C13	119.8
C7-C8-C9	120.3
C8-C9-C10	118.7
C9-C10-F11	118.8
C9-C10-C12	122.3
F11-C10-C12	118.9